# Enthalpies of isomers, calculated (gas phase, 298.15 K)

## C10H10O3 (±1 kJ/mol)

isomer,enthalpy above the lowest of these (kJ/mol)
c1ccc(O[C@H]2O[C@@H]2[C@@H]2CO2)cc1,0.0
c1ccc(O[C@H]2O[C@H]2[C@@H]2CO2)cc1,3.2
c1ccc(O[C@H]2O[C@@H]2[C@H]2CO2)cc1,3.6
c1ccc(O[C@H]2O[C@H]2[C@H]2CO2)cc1,3.6

## C4H3ClN2O2 (±1.7 kJ/mol)

isomer,enthalpy above the lowest of these (kJ/mol)
O=C(O)c1c[nH]c(Cl)n1,0.0
NC(=O)c1coc(Cl)n1,46.3
NC(=O)c1nc(Cl)co1,55.3
NC(=O)c1cnc(Cl)o1,55.6
NC(=O)c1cc(Cl)no1,152.2

## C9H13NO4 (±1 kJ/mol)

isomer,enthalpy above the lowest of these (kJ/mol)
C=CO[C@H](/C=C\NC(C)=O)OC(C)=O,0.0
C=CO[C@H](/C=C/NC(C)=O)OC(C)=O,10.9

## C6H8N2O3 (±2 kJ/mol)

isomer,enthalpy above the lowest of these (kJ/mol)
CC(=O)O[C@H](CC#N)C(N)=O,0.0
CN(CC(=O)O)C(=O)CC#N,34.5
CC(=O)N[C@](O)(C#N)CC=O,84.4
COc1nc(NC(C)=O)co1,87.5
CN(C)c1cc(C(=O)O)on1,199.0
CCc1nc([C@H](O)C=O)no1,202.4
COC(=O)c1cc(CN)no1,213.2
C#CCNC(=O)NOC(C)=O,304.7

## C9H10FNSi (±0.9 kJ/mol)

isomer,enthalpy above the lowest of these (kJ/mol)
Fc1ccc(/C=C/C=N/[SiH3])cc1,0.0
Fc1ccc(/C=C/C=N\[SiH3])cc1,9.8
Fc1ccc(/C=C\C=N\[SiH3])cc1,14.7
Fc1ccc(/C=C\C=N/[SiH3])cc1,25.1

## C15H28N5OPSi (±1.4 kJ/mol)

isomer,enthalpy above the lowest of these (kJ/mol)
CC(=O)N[C@H]1CCN[C@@H]1/C=N/c1n[nH]cc1[Si](C)(C)CP(C)C,0.0
CC(=O)N[C@H]1CCN[C@H]1/C=N/c1n[nH]cc1[Si](C)(C)CP(C)C,10.7
CC(=O)N[C@H]1CCN[C@H]1/C=N\c1n[nH]cc1[Si](C)(C)CP(C)C,16.3
CC(=O)N[C@H]1CCN[C@@H]1/C=N\c1n[nH]cc1[Si](C)(C)CP(C)C,25.6